Computed bond strengths of O=C(C=CCC(F)(F)F)CC(F)(F)F (isolated molecules, 298.15 K, from a machine-learned potential, ±0.6 kcal/mol)

| bond | radicals formed | bond dissociation enthalpy (kcal/mol) |
| --- | --- | --- |
| C-F | O=C(C=CC[C](F)F)CC(F)(F)F + fluorine atom, [F] | 127.5 |
| C-F | O=C(C=CCC(F)(F)F)C[C](F)F + fluorine atom, [F] | 126.2 |
| C-H | O=C([C]=CCC(F)(F)F)CC(F)(F)F + hydrogen atom, [H] | 109.5 |
| C-H | O=C(C=[C]CC(F)(F)F)CC(F)(F)F + hydrogen atom, [H] | 109.5 |
| C-C | [CH]=CC(=O)CC(F)(F)F + [CH2]C(F)(F)F | 103.1 |
| C-H | O=C([CH]C(F)(F)F)C=CCC(F)(F)F + hydrogen atom, [H] | 98.3 |
| C-C | O=[C]CC(F)(F)F + [CH]=CCC(F)(F)F | 96.3 |
| C-C | [CH2]C(=O)C=CCC(F)(F)F + F[C](F)F | 91.1 |
| C-H | O=C(C=C[CH]C(F)(F)F)CC(F)(F)F + hydrogen atom, [H] | 86.4 |
| C-C | O=[C]C=CCC(F)(F)F + [CH2]C(F)(F)F | 83.0 |
| C-C | [CH2]C=CC(=O)CC(F)(F)F + F[C](F)F | 81.6 |